Geometry and vibrations of O[C@H](/C=C/[C@H]1CO1)c1ccccc1, C11H12O2, computed (gas phase, Å, at the energy minimum):

Frequencies (harmonic, cm-1): 23, 44, 55, 129, 140, 164, 237, 246, 284, 314, 344, 410, 435, 548, 561, 624, 633, 704, 712, 778, 803, 810, 862, 878, 896, 935, 950, 988, 990, 1003, 1008, 1019, 1049, 1073, 1099, 1100, 1136, 1164, 1173, 1177, 1196, 1220, 1226, 1276, 1285, 1320, 1324, 1348, 1377, 1413, 1431, 1490, 1524, 1530, 1635, 1652, 1725, 2986, 3109, 3128, 3169, 3175, 3181, 3189, 3189, 3198, 3208, 3208, 3840
Zero-point energy: 128.7 kcal/mol
Entropy at 298.15 K (vibrations below 60 cm^-1 counted as 60): 456.7 J/(mol K)
Rotational constants (GHz): 1.745, 0.375, 0.351

25
O[C@H](/C=C/[C@H]1CO1)c1ccccc1
C 1.8018 0.3153 1.3237
C 1.9812 0.2896 3.8913
C -2.0442 0.6968 -1.5399
H 2.6012 0.6484 0.6746
O 1.2638 1.5503 -1.0285
C 0.1023 1.1687 -0.3006
H -0.4788 2.0627 -0.0418
H -3.0301 -2.0276 -3.2966
H -0.2618 0.1550 1.6193
H -0.7961 -2.8049 -2.5689
H 3.0092 -1.0587 2.5135
H -2.3927 1.6798 -1.2487
C 0.5323 0.5055 0.9708
C -0.3434 -1.0030 -1.5025
C 2.1923 -0.3483 2.5864
C -0.7883 0.2654 -1.1255
H 1.5080 1.2631 3.9135
H 0.6314 -1.3390 -1.1751
C -2.4041 -1.3856 -2.6933
C -2.8530 -0.1254 -2.3214
C -1.1458 -1.8227 -2.2835
O 1.1379 -0.7740 3.4465
H 2.6274 0.0423 4.7239
H 0.9773 1.8274 -1.9012
H -3.8278 0.2190 -2.6361